**Proton affinities of C#Cc1ccnc(C(C)=O)c1, calculated (gas phase, 298.15 K, from a machine-learned potential, ±2 kJ/mol)**

{"ion_formed": "C#Cc1cc[nH+]c(C(C)=O)c1", "atom": "N", "proton_affinity_kj_per_mol": 930.1}
{"ion_formed": "C#Cc1ccnc(C(C)=[OH+])c1", "atom": "O", "proton_affinity_kj_per_mol": 871.7}